Reaction enthalpies from bond strengths, calculated (gas phase, 298.15 K, bond dissociation enthalpies in kJ/mol, ±3 kJ/mol)

CC(=O)Nc1ncccc1-c1ccc(Cl)cc1 + ClCl → O=C(CCl)Nc1ncccc1-c1ccc(Cl)cc1 + Cl: ΔH -110.3 kJ/mol
  broken: C-H in CC(=O)Nc1ncccc1-c1ccc(Cl)cc1 409.8, Cl-Cl in ClCl 242.0
  formed: C-Cl in O=C(CCl)Nc1ncccc1-c1ccc(Cl)cc1 331.0, H-Cl in Cl 431.1